## Computed isomers of C7H12N2O (gas phase, 298.15 K, ±1.9 kJ/mol)

isomer	ΔH relative to the lowest isomer listed (kJ/mol)
C=CN1C[C@H](CN)CC1=O	0
C=CN1CC[C@H](N)CC1=O	1
C=C[C@H]1CC(=O)N(CN)C1	11
CC(C)(C)c1cc(O)n[nH]1	11
N[C@H]1CC(=O)N(C2CC2)C1	49
CN(C)c1ccc(CO)[nH]1	70
C=C/C=C(\C(N)=O)N(C)C	71
C=CC[C@H]1C(=O)N[C@@H]1CN	80
N[C@H]1NC(=O)[C@@H]1C1CCC1	80
C=C[C@H]1CCN(N)C(=O)C1	82
NN1C[C@H](C2CC2)CC1=O	110
COc1ccc(N(C)C)[nH]1	115